Geometry (computed, gas phase, Å, at the energy minimum):

31
C17H13N
H -0.084 0.784 -0.816
H -1.264 -2.789 -0.492
C 0.675 -1.754 -2.824
H 1.275 4.492 -1.217
H -2.098 2.772 4.375
C -0.634 2.589 1.313
C 2.806 -2.139 -1.089
H 2.150 -1.705 -4.383
C 0.099 3.351 0.354
C 1.975 -1.813 -3.321
C -2.078 1.001 3.178
C -0.980 -1.827 -0.918
C -0.948 1.250 1.053
H -1.669 -1.628 -1.742
H -2.626 0.408 3.896
C -1.147 -0.788 0.141
C 1.509 -2.079 -0.596
C 0.429 -1.891 -1.461
N -0.660 0.489 -0.047
H -0.155 -1.602 -3.502
C 3.043 -2.007 -2.455
C -1.065 3.114 2.528
H 4.052 -2.052 -2.838
C -1.766 -0.854 1.360
C 0.725 3.947 -0.490
C -1.778 2.328 3.443
H -0.842 4.145 2.759
C -1.657 0.442 1.965
H -2.248 -1.726 1.768
H 3.633 -2.286 -0.408
H 1.328 -2.168 0.467
SMILES: C#Cc1cccc2cc(Cc3ccccc3)[nH]c12